Enthalpies of isomers, computed (gas phase, 298.15 K):

**C8H10O4 (±0.9 kJ/mol)**

isomer: ΔH relative to the lowest isomer listed (kJ/mol)
COC(=O)C/C=C/C(=O)CC=O: 0
COC(=O)C/C=C\C(=O)CC=O: 4

**C8H15FN2 (±2 kJ/mol)**

C[C@@H]1CC[C@H]2CNCN[C@]21F: 0
CN1[C@@H](CN)C[C@@H]2[C@H](F)C[C@@H]21: 118

**C4H6O2 (±0.7 kJ/mol)**

[O-]/[O+]=C\C1CC1: 0
[O-]/[O+]=C/C1CC1: 10

**C5H7N3O (±0.8 kJ/mol)**

C/N=C(\CC#N)C(N)=O: 0
C/N=C(/CC#N)C(N)=O: 22